Computed effects of one substituent (gas phase, 298.15 K, ±0.02 eV)

Bond dissociation enthalpy

substituent: molecule | product | bond dissociation enthalpy (eV)
- phenyl: N#Cc1ccnc(-c2ccccc2)c1 | N#Cc1[c]c(-c2ccccc2)ncc1 + [H] | 4.917
- amino: N#Cc1ccnc(N)c1 | N#Cc1[c]c(N)ncc1 + [H] | 4.971
- H: N#Cc1ccncc1 | N#Cc1[c]cncc1 + [H] | 4.989
- hydroxymethyl: N#Cc1ccnc(CO)c1 | N#Cc1[c]c(CO)ncc1 + [H] | 4.990
- nitro: N#Cc1ccnc([N+](=O)[O-])c1 | N#Cc1[c]c([N+](=O)[O-])ncc1 + [H] | 5.080

- ethyl: CCc1ncccc1CO | CCc1ncc[c]c1CO + [H] | 4.843
- methoxymethyl: COCc1ncccc1CO | COCc1ncc[c]c1CO + [H] | 4.869
- benzyl: OCc1cccnc1Cc1ccccc1 | OCc1[c]ccnc1Cc1ccccc1 + [H] | 4.871
- dimethoxyphosphoryl: COP(=O)(OC)c1ncccc1CO | COP(=O)(OC)c1ncc[c]c1CO + [H] | 4.875
- methylsulfonyl: CS(=O)(=O)c1ncccc1CO | CS(=O)(=O)c1ncc[c]c1CO + [H] | 4.895

Hydration of the carbonyl group with O

substituent: molecule | product | reaction enthalpy (eV)
- cyano: C=CCC(=O)c1cccc(C#N)c1 | C=CCC(O)(O)c1cccc(C#N)c1 | -0.284
- chloro: C=CCC(=O)c1cccc(Cl)c1 | C=CCC(O)(O)c1cccc(Cl)c1 | -0.258
- carbamoyl: C=CCC(=O)c1cccc(C(N)=O)c1 | C=CCC(O)(O)c1cccc(C(N)=O)c1 | -0.247
- methylthio: C=CCC(=O)c1cccc(SC)c1 | C=CCC(O)(O)c1cccc(SC)c1 | -0.221
- cyclopropyl: C=CCC(=O)c1cccc(C2CC2)c1 | C=CCC(O)(O)c1cccc(C2CC2)c1 | -0.175